**Conformers (computed, isolated molecules, atoms numbered as in the SMILES, hydrogens last, ±0.1 kcal/mol)**

C=C(CO/C=C/C(F)F)N(C)C

{"conformer": "1", "shape": "C1-C2-C3-O4 -101°; C2-C3-O4-C5 -179°; C3-O4-C5-C6 0°; C5-C6-C7-F8 -123°; C1-C2-N10-C11 5°", "relative_energy_kcal_per_mol": 0.00}
{"conformer": "2", "shape": "C1-C2-C3-O4 102°; C2-C3-O4-C5 179°; C3-O4-C5-C6 2°; C5-C6-C7-F8 6°; C1-C2-N10-C11 -6°", "relative_energy_kcal_per_mol": 1.05}
{"conformer": "3", "shape": "C1-C2-C3-O4 -12°; C2-C3-O4-C5 178°; C3-O4-C5-C6 1°; C5-C6-C7-F8 -120°; C1-C2-N10-C11 -5°", "relative_energy_kcal_per_mol": 1.21}
{"conformer": "4", "shape": "C1-C2-C3-O4 116°; C2-C3-O4-C5 -81°; C3-O4-C5-C6 3°; C5-C6-C7-F8 -122°; C1-C2-N10-C11 -8°", "relative_energy_kcal_per_mol": 1.44}
{"conformer": "5", "shape": "C1-C2-C3-O4 -108°; C2-C3-O4-C5 67°; C3-O4-C5-C6 -173°; C5-C6-C7-F8 -2°; C1-C2-N10-C11 7°", "relative_energy_kcal_per_mol": 1.96}

C=C(CO/C=C/C(F)F)OC(C)=O

{"conformer": "1", "shape": "C1-C2-C3-O4 -114°; C2-C3-O4-C5 -97°; C3-O4-C5-C6 -2°; C5-C6-C7-F8 -118°; C1-C2-O10-C11 -113°", "relative_energy_kcal_per_mol": 0.00}
{"conformer": "2", "shape": "C1-C2-C3-O4 -5°; C2-C3-O4-C5 -81°; C3-O4-C5-C6 6°; C5-C6-C7-F8 -118°; C1-C2-O10-C11 108°", "relative_energy_kcal_per_mol": 0.24}
{"conformer": "3", "shape": "C1-C2-C3-O4 126°; C2-C3-O4-C5 179°; C3-O4-C5-C6 1°; C5-C6-C7-F8 -120°; C1-C2-O10-C11 122°", "relative_energy_kcal_per_mol": 0.29}
{"conformer": "4", "shape": "C1-C2-C3-O4 -31°; C2-C3-O4-C5 -74°; C3-O4-C5-C6 3°; C5-C6-C7-F8 122°; C1-C2-O10-C11 -129°", "relative_energy_kcal_per_mol": 0.41}
{"conformer": "5", "shape": "C1-C2-C3-O4 -132°; C2-C3-O4-C5 -179°; C3-O4-C5-C6 0°; C5-C6-C7-F8 122°; C1-C2-O10-C11 -131°", "relative_energy_kcal_per_mol": 1.12}

C=C(CO/C=C\C(F)F)OC(C)=O

{"conformer": "1", "shape": "C1-C2-C3-O4 -130°; C2-C3-O4-C5 -101°; C3-O4-C5-C6 152°; C5-C6-C7-F8 -120°; C1-C2-O10-C11 -126°", "relative_energy_kcal_per_mol": 0.00}
{"conformer": "2", "shape": "C1-C2-C3-O4 -140°; C2-C3-O4-C5 64°; C3-O4-C5-C6 -166°; C5-C6-C7-F8 -138°; C1-C2-O10-C11 -134°", "relative_energy_kcal_per_mol": 0.09}

C=C(CO/C=C\C(F)F)[Si](C)(C)C

{"conformer": "1", "shape": "C1-C2-C3-O4 130°; C2-C3-O4-C5 -71°; C3-O4-C5-C6 178°; C5-C6-C7-F8 127°; C1-C2-Si10-C11 18°", "relative_energy_kcal_per_mol": 0.00}
{"conformer": "2", "shape": "C1-C2-C3-O4 -133°; C2-C3-O4-C5 -166°; C3-O4-C5-C6 -168°; C5-C6-C7-F8 -111°; C1-C2-Si10-C11 -16°", "relative_energy_kcal_per_mol": 0.82}
{"conformer": "3", "shape": "C1-C2-C3-O4 -4°; C2-C3-O4-C5 -79°; C3-O4-C5-C6 172°; C5-C6-C7-F8 -122°; C1-C2-Si10-C11 -6°", "relative_energy_kcal_per_mol": 0.91}
{"conformer": "4", "shape": "C1-C2-C3-O4 -125°; C2-C3-O4-C5 64°; C3-O4-C5-C6 -167°; C5-C6-C7-F8 -128°; C1-C2-Si10-C11 -67°", "relative_energy_kcal_per_mol": 1.47}